**Conformers of C=C[C@@H]1CC[C@@H]2CCCCC[C@@H]21 (computed, isolated molecules, atoms numbered as in the SMILES, hydrogens last, from a machine-learned potential, ±0.004 eV)**

conformer: shape, relative energy (eV)
1: C1-C2-C3-C4 -121°, 0.000
2: C1-C2-C3-C4 -5°, 0.033
3: C1-C2-C3-C4 -1°, 0.046
4: C1-C2-C3-C4 -121°, 0.092
5: C1-C2-C3-C4 84°, 0.132